Calculated acidities (isolated molecules, 298.15 K, from a machine-learned potential, ±2 kJ/mol):

CCCOC(=O)OCC(C)=O

ion formed: atom, deprotonation enthalpy (kJ/mol)
[CH2-]C(=O)COC(=O)OCCC: C, 1508.0
CCCOC(=O)O[CH-]C(C)=O: C, 1510.3

CCCC(CO)C(=O)NCc1ccccc1

CCCC(CO)C(=O)[N-]Cc1ccccc1: N, 1448.2
CCC[C-](CO)C(=O)NCc1ccccc1: C, 1533.2

OOCC=CS

OOCC=C[S-]: S, 1391.3

C=CC(N)C(=O)NCC(F)(F)F

C=CC(N)C(=O)[N-]CC(F)(F)F: N, 1439.6
C=C[C-](N)C(=O)NCC(F)(F)F: C, 1466.2